**Computed bond dissociation enthalpy by substituent (isolated molecules, 298.15 K, from a machine-learned potential, ±2 kJ/mol)**

substituent	molecule	product	bond dissociation enthalpy (kJ/mol)
dimethylamino	C=CCCCCCN(C)C	[CH2]CCC=C + [CH2]CN(C)C	370.3
ethyl	C=CCCCCCCC	[CH2]CCC=C + [CH2]CCC	369.2
nitro	C=CCCCCC[N+](=O)[O-]	[CH2]CCC=C + [CH2]C[N+](=O)[O-]	381.0
cyclopropyl	C=CCCCCCC1CC1	[CH2]CCC=C + [CH2]CC1CC1	372.4
mercapto	C=CCCCCCS	[CH2]CCC=C + [CH2]CS	369.3

substituent	molecule	product	bond dissociation enthalpy (kJ/mol)
peroxycarboxy	CSCCCC(=O)OO	CSC[CH]CC(=O)OO + [H]	414.6
vinyl	C=CCCCSC	C=CC[CH]CSC + [H]	408.1
2-oxopropyl	CSCCCCC(C)=O	CSC[CH]CCC(C)=O + [H]	407.2
dimethylamino	CSCCCN(C)C	CSC[CH]CN(C)C + [H]	407.2
isopropyl	CSCCCC(C)C	CSC[CH]CC(C)C + [H]	407.3

substituent	molecule	product	bond dissociation enthalpy (kJ/mol)
hydroxymethyl	OCc1cccnc1CO	OCc1[c]ccnc1CO + [H]	470.6
bromo	OCc1ncccc1Br	OCc1ncc[c]c1Br + [H]	475.7
ethynyl	C#Cc1cccnc1CO	C#Cc1[c]ccnc1CO + [H]	475.4
formyl	O=Cc1cccnc1CO	O=Cc1[c]ccnc1CO + [H]	472.4
cyano	N#Cc1cccnc1CO	N#Cc1[c]ccnc1CO + [H]	477.7